Geometry and vibrations (computed, isolated molecules, Å, at the energy minimum)

**c1ccc2[nH]c(C3CC3)cc2c1, C11H11N**

Harmonic vibrations (cm^-1): 46, 102, 140, 230, 242, 311, 329, 402, 451, 458, 529, 583, 618, 646, 677, 744, 758, 787, 792, 816, 828, 855, 902, 912, 919, 941, 980, 996, 1032, 1052, 1071, 1071, 1130, 1134, 1152, 1171, 1206, 1218, 1246, 1256, 1314, 1359, 1378, 1395, 1461, 1480, 1497, 1514, 1531, 1610, 1639, 1668, 3143, 3148, 3178, 3184, 3189, 3194, 3206, 3230, 3244, 3248, 3682
Zero-point energy: 120.4 kcal/mol
Entropy at 298.15 K (vibrations below 60 cm^-1 counted as 60): 402.3 J/(mol K)
Rotational constants (GHz): 3.019, 0.550, 0.483

23
c1ccc2[nH]c(C3CC3)cc2c1
C 0.3865 1.3224 0.5831
N -0.0804 -0.5453 -0.5546
H 0.7301 2.3173 0.8096
H -0.1492 -1.2022 -1.3081
C -0.2182 0.3859 1.4843
H -1.3032 -2.7865 0.7087
H 1.7758 -0.6961 -2.6197
H 1.3741 2.2594 -1.8182
C -0.4984 -0.7775 0.7363
H 0.2864 1.6709 -3.9756
C 0.9887 1.2547 -1.9072
C 0.3463 0.8986 -3.2247
H -1.4096 -0.6942 4.4580
H 2.5569 0.7473 -3.4008
H -0.3498 1.2905 3.4420
C -0.5520 0.4123 2.8441
H -0.5014 0.2296 -3.1967
C -1.4148 -1.8496 2.6449
C 1.6988 0.3488 -2.8823
H -1.8801 -2.7044 3.1149
C -1.0952 -1.9036 1.2978
C -1.1460 -0.7024 3.4100
C 0.4550 0.7240 -0.6457

**Brc1ccc2cccc(Cc3ccccc3)c2c1, C17H13Br**

Harmonic vibrations (cm^-1): 20, 30, 48, 85, 128, 154, 200, 212, 263, 284, 311, 327, 410, 419, 446, 467, 499, 518, 531, 554, 607, 622, 630, 669, 708, 724, 758, 765, 786, 822, 842, 848, 860, 886, 894, 912, 927, 955, 975, 989, 989, 1006, 1018, 1050, 1062, 1085, 1100, 1106, 1161, 1172, 1185, 1197, 1200, 1221, 1234, 1259, 1284, 1309, 1343, 1364, 1370, 1398, 1413, 1472, 1478, 1484, 1493, 1532, 1537, 1626, 1631, 1633, 1652, 1665, 3033, 3074, 3166, 3172, 3174, 3180, 3181, 3186, 3195, 3201, 3207, 3213, 3216
Zero-point energy: 154.4 kcal/mol
Entropy at 298.15 K (vibrations below 60 cm^-1 counted as 60): 507.2 J/(mol K)
Rotational constants (GHz): 0.361, 0.281, 0.175

31
Brc1ccc2cccc(Cc3ccccc3)c2c1
C 0.1322 -0.5818 3.3953
H 0.0872 -2.6676 -4.3438
H -3.4723 3.1425 0.7717
C -2.3664 1.7824 1.9985
C -0.3107 0.8713 1.0332
H -1.6920 0.2684 4.1094
H -0.5088 -3.4860 -2.0845
C 0.5460 -1.9227 -1.0670
C 0.4367 -2.1427 -3.4663
H 2.2679 0.5652 -2.5753
C -1.2261 0.9505 2.1154
C 1.0495 -0.6491 2.3234
C 1.2187 -1.0015 -3.5992
H 0.2718 -2.2779 -0.0820
H 1.4798 -0.6334 -4.5814
H 2.1766 0.9480 -0.2655
C 0.1022 -2.6013 -2.1963
C -2.6050 2.5055 0.8598
H 0.0863 1.5563 -0.9922
C -0.9834 0.2037 3.2943
C -0.5779 1.6175 -0.1435
C 1.6627 -0.3264 -2.4670
H 0.3202 -1.1504 4.2950
C 0.8523 0.0517 1.1581
H 2.7335 -0.5667 0.4085
H 1.9331 -1.2668 2.4224
C -1.6948 2.4057 -0.2110
H -3.0545 1.8432 2.8314
Br -2.0465 3.3912 -1.7844
C 1.3339 -0.7788 -1.1904
C 1.8480 -0.0499 0.0331

**C#Cc1ccc2cccc(C(C)=O)c2c1, C14H10O**

Harmonic vibrations (cm^-1): 34, 68, 108, 117, 179, 190, 218, 225, 327, 350, 379, 401, 422, 465, 492, 540, 549, 559, 599, 607, 628, 658, 686, 689, 703, 765, 803, 842, 851, 899, 934, 940, 965, 982, 995, 1031, 1044, 1097, 1147, 1165, 1184, 1221, 1244, 1270, 1305, 1351, 1391, 1402, 1403, 1475, 1481, 1482, 1491, 1540, 1614, 1640, 1665, 1736, 2164, 3050, 3124, 3166, 3179, 3182, 3200, 3208, 3217, 3258, 3462
Zero-point energy: 121.2 kcal/mol
Entropy at 298.15 K (vibrations below 60 cm^-1 counted as 60): 462.3 J/(mol K)
Rotational constants (GHz): 0.918, 0.498, 0.326

25
C#Cc1ccc2cccc(C(C)=O)c2c1
C -0.8375 0.8523 -0.7310
O -2.4712 -1.2125 0.3499
C 2.1681 -1.1152 1.5318
H 2.6777 2.4269 -0.3004
C -1.5191 2.7311 -2.1231
H 2.9338 -1.6187 2.1038
H 3.3826 0.5723 1.0508
H -3.0607 3.8053 -3.3945
H -2.4757 -3.6427 0.6805
H -1.8202 0.4314 -0.8530
C -1.4412 -1.7979 0.6219
C -0.5368 2.0591 -1.3293
C 0.9032 -1.7138 1.3805
C 1.6925 1.9972 -0.4239
C 1.4137 0.7535 0.1951
C -1.4874 -3.2770 0.9388
H 0.7306 -2.6723 1.8463
C 0.1257 0.1657 0.0506
C -2.3362 3.3060 -2.8007
C 2.4155 0.0975 0.9492
C -0.1152 -1.1049 0.6761
H 0.9593 3.5868 -1.6453
H -0.7263 -3.8293 0.3907
H -1.3210 -3.4419 2.0035
C 0.7457 2.6413 -1.1683

**C#Cc1ccc2cccc(C=C)c2c1, C14H10**

Harmonic vibrations (cm^-1): 73, 81, 113, 144, 185, 218, 260, 331, 388, 395, 419, 436, 503, 517, 548, 551, 600, 620, 650, 660, 687, 716, 726, 765, 805, 852, 870, 908, 911, 927, 940, 981, 991, 1016, 1042, 1053, 1104, 1163, 1178, 1203, 1224, 1270, 1290, 1328, 1348, 1404, 1409, 1446, 1478, 1484, 1539, 1620, 1637, 1665, 1678, 2163, 3149, 3163, 3178, 3181, 3188, 3204, 3207, 3210, 3244, 3462
Zero-point energy: 118.2 kcal/mol
Entropy at 298.15 K (vibrations below 60 cm^-1 counted as 60): 438.9 J/(mol K)
Rotational constants (GHz): 1.134, 0.540, 0.368

24
C#Cc1ccc2cccc(C=C)c2c1
C -1.3632 0.4252 -4.5386
H 1.5313 1.7571 -3.0668
H 2.9618 1.3855 1.4412
C 2.0164 0.8602 1.4169
C 1.5093 0.2746 2.5470
C -0.6138 0.0208 -1.0962
C 1.8163 1.3855 -0.9845
C -2.0115 -2.3033 2.0134
C 1.3048 0.7905 0.1961
H -1.8689 0.3489 -5.4687
H -1.2450 -2.7950 2.5970
H 2.0493 0.3348 3.4810
H -0.1393 -0.8151 3.4123
H -2.5442 -0.7508 0.7268
C 0.0610 0.1064 0.1453
C -0.4572 -0.4916 1.3369
C -0.7893 0.5057 -3.4794
C 0.2690 -0.3927 2.5044
C 1.1387 1.3028 -2.1689
H -2.9919 -2.7554 1.9935
C -0.0956 0.6054 -2.2325
C -1.7548 -1.1871 1.3267
H 2.7620 1.9084 -0.9336
H -1.5453 -0.5206 -1.1694